# Bond dissociation enthalpies, computed (gas phase, 298.15 K, from a machine-learned potential, ±0.5 kcal/mol)

## C=CCC(CN)Cc1ccc(C)cc1

| bond | radicals formed | bond dissociation enthalpy (kcal/mol) |
| --- | --- | --- |
| C-C | [CH2]C=C (allyl radical) + Cc1ccc(C[CH]CN)cc1 | 74.3 |
| C-C | C=CC[CH]CN + [CH2]c1ccc(C)cc1 | 77.0 |
| C-C | C=CC[CH]Cc1ccc(C)cc1 + [CH2]N | 81.7 |
| C-H | C=C[CH]C(CN)Cc1ccc(C)cc1 + [H] (hydrogen atom) | 85.4 |
| C-N | [CH2]C(CC=C)Cc1ccc(C)cc1 + [NH2] (amino radical) | 85.9 |
| C-H | C=CCC([CH]c1ccc(C)cc1)CN + [H] (hydrogen atom) | 88.0 |
| C-H | [CH2]c1ccc(CC(CN)CC=C)cc1 + [H] (hydrogen atom) | 89.1 |
| C-H | C=CCC([CH]N)Cc1ccc(C)cc1 + [H] (hydrogen atom) | 92.7 |
| C-H | C=CC[C](CN)Cc1ccc(C)cc1 + [H] (hydrogen atom) | 96.9 |
| N-H | C=CCC(C[NH])Cc1ccc(C)cc1 + [H] (hydrogen atom) | 99.0 |
| C-C | [CH]=C (vinyl radical) + [CH2]C(CN)Cc1ccc(C)cc1 | 100.1 |
| C-C | C=CCC(CN)Cc1cc[c]cc1 + [CH3] (methyl radical) | 103.1 |
| C-C | [CH2]C(CN)CC=C + Cc1cc[c]cc1 | 103.4 |
| C-H | C=[C]CC(CN)Cc1ccc(C)cc1 + [H] (hydrogen atom) | 107.2 |
| C-H | [CH]=CCC(CN)Cc1ccc(C)cc1 + [H] (hydrogen atom) | 110.5 |
| C-H | C=CCC(CN)Cc1c[c]c(C)cc1 + [H] (hydrogen atom) | 112.2 |
| C-H | C=CCC(CN)Cc1[c]cc(C)cc1 + [H] (hydrogen atom) | 112.7 |

## C=CCC(CN)NC(C)=O

| bond | radicals formed | bond dissociation enthalpy (kcal/mol) |
| --- | --- | --- |
| C-C | [CH2]C=C (allyl radical) + CC(=O)N[CH]CN | 69.0 |
| C-C | C=CC[CH]NC(C)=O + [CH2]N | 79.1 |
| C-H | C=C[CH]C(CN)NC(C)=O + [H] (hydrogen atom) | 86.8 |
| C-N | [CH2]C(CC=C)NC(C)=O + [NH2] (amino radical) | 88.2 |
| C-C | C=CCC(CN)N[C]=O + [CH3] (methyl radical) | 88.3 |
| C-H | C=CCC([CH]N)NC(C)=O + [H] (hydrogen atom) | 92.3 |
| C-H | C=CC[C](CN)NC(C)=O + [H] (hydrogen atom) | 93.5 |
| C-N | C=CCC([NH])CN + C[C]=O (acetyl radical) | 97.5 |
| C-H | [CH2]C(=O)NC(CN)CC=C + [H] (hydrogen atom) | 98.4 |
| C-N | C=CC[CH]CN + CC([NH])=O | 98.8 |
| N-H | C=CCC(C[NH])NC(C)=O + [H] (hydrogen atom) | 100.1 |
| C-C | [CH]=C (vinyl radical) + [CH2]C(CN)NC(C)=O | 101.8 |
| C-H | C=[C]CC(CN)NC(C)=O + [H] (hydrogen atom) | 107.9 |
| N-H | C=CCC(CN)[N]C(C)=O + [H] (hydrogen atom) | 108.6 |
| C-H | [CH]=CCC(CN)NC(C)=O + [H] (hydrogen atom) | 110.9 |

## C=CCC(CN)OC

| bond | radicals formed | bond dissociation enthalpy (kcal/mol) |
| --- | --- | --- |
| C-C | [CH2]C=C (allyl radical) + CO[CH]CN | 71.2 |
| C-C | C=CC[CH]OC + [CH2]N | 79.2 |
| C-O | C=CCC([O])CN + [CH3] (methyl radical) | 83.0 |
| C-H | C=C[CH]C(CN)OC + [H] (hydrogen atom) | 85.1 |
| C-N | [CH2]C(CC=C)OC + [NH2] (amino radical) | 86.4 |
| C-O | C=CC[CH]CN + C[O] (methoxy radical) | 87.2 |
| C-H | C=CCC([CH]N)OC + [H] (hydrogen atom) | 90.7 |
| C-H | [CH2]OC(CN)CC=C + [H] (hydrogen atom) | 95.1 |
| C-H | C=CC[C](CN)OC + [H] (hydrogen atom) | 95.8 |
| C-C | [CH]=C (vinyl radical) + [CH2]C(CN)OC | 100.1 |
| N-H | C=CCC(C[NH])OC + [H] (hydrogen atom) | 100.3 |
| C-H | C=[C]CC(CN)OC + [H] (hydrogen atom) | 107.8 |
| C-H | [CH]=CCC(CN)OC + [H] (hydrogen atom) | 111.0 |

## C=CCCC(CN)CN

| bond | radicals formed | bond dissociation enthalpy (kcal/mol) |
| --- | --- | --- |
| C-C | [CH2]C=C (allyl radical) + [CH2]C(CN)CN | 73.7 |
| C-C | C=CCC[CH]CN + [CH2]N | 80.9 |
| C-H | C=C[CH]CC(CN)CN + [H] (hydrogen atom) | 84.2 |
| C-N | [CH2]C(CN)CCC=C + [NH2] (amino radical) | 85.5 |
| C-C | [CH2]CC=C + NC[CH]CN | 88.1 |
| C-H | C=CCCC([CH]N)CN + [H] (hydrogen atom) | 90.7 |
| C-H | C=CCC[C](CN)CN + [H] (hydrogen atom) | 96.9 |
| C-H | C=CC[CH]C(CN)CN + [H] (hydrogen atom) | 98.7 |
| C-C | [CH]=C (vinyl radical) + [CH2]CC(CN)CN | 99.5 |
| N-H | C=CCCC(C[NH])CN + [H] (hydrogen atom) | 100.0 |
| C-H | C=[C]CCC(CN)CN + [H] (hydrogen atom) | 107.7 |
| C-H | [CH]=CCCC(CN)CN + [H] (hydrogen atom) | 111.1 |

## C=CCCC(F)CN

| bond | radicals formed | bond dissociation enthalpy (kcal/mol) |
| --- | --- | --- |
| C-C | [CH2]C=C (allyl radical) + [CH2]C(F)CN | 75.9 |
| C-C | C=CCC[CH]F + [CH2]N | 85.2 |
| C-H | C=C[CH]CC(F)CN + [H] (hydrogen atom) | 86.0 |
| C-N | [CH2]C(F)CCC=C + [NH2] (amino radical) | 87.2 |
| C-H | C=CCCC(F)[CH]N + [H] (hydrogen atom) | 91.7 |
| C-C | [CH2]CC=C + NC[CH]F | 92.3 |
| C-H | C=CCC[C](F)CN + [H] (hydrogen atom) | 99.3 |
| C-H | C=CC[CH]C(F)CN + [H] (hydrogen atom) | 100.4 |
| C-C | [CH]=C (vinyl radical) + [CH2]CC(F)CN | 100.6 |
| N-H | C=CCCC(F)C[NH] + [H] (hydrogen atom) | 101.0 |
| C-H | C=[C]CCC(F)CN + [H] (hydrogen atom) | 107.6 |
| C-H | [CH]=CCCC(F)CN + [H] (hydrogen atom) | 111.4 |
| C-F | C=CCC[CH]CN + [F] (fluorine atom) | 116.2 |

## CC#CC(C)CN

| bond | radicals formed | bond dissociation enthalpy (kcal/mol) |
| --- | --- | --- |
| C-C | CC#C[CH]C + [CH2]N | 71.3 |
| C-C | CC#C[CH]CN + [CH3] (methyl radical) | 79.1 |
| C-H | CC#C[C](C)CN + [H] (hydrogen atom) | 87.4 |
| C-N | [CH2]C(C)C#CC + [NH2] (amino radical) | 87.8 |
| C-H | [CH2]C#CC(C)CN + [H] (hydrogen atom) | 90.9 |
| C-H | CC#CC(C)[CH]N + [H] (hydrogen atom) | 92.8 |
| N-H | CC#CC(C)C[NH] + [H] (hydrogen atom) | 100.1 |
| C-H | [CH2]C(C#CC)CN + [H] (hydrogen atom) | 102.4 |
| C-C | [C]#CC + C[CH]CN | 124.2 |
| C-C | [CH3] (methyl radical) + [C]#CC(C)CN | 124.9 |

## CC#CCC(Br)CN

| bond | radicals formed | bond dissociation enthalpy (kcal/mol) |
| --- | --- | --- |
| C-Br | CC#CC[CH]CN + [Br] (bromine atom) | 72.8 |
| C-C | [CH2]C#CC + NC[CH]Br | 78.4 |
| C-C | CC#CC[CH]Br + [CH2]N | 84.3 |
| C-N | [CH2]C(Br)CC#CC + [NH2] (amino radical) | 85.1 |
| C-H | CC#CCC(Br)[CH]N + [H] (hydrogen atom) | 87.7 |
| C-H | CC#C[CH]C(Br)CN + [H] (hydrogen atom) | 88.0 |
| C-H | [CH2]C#CCC(Br)CN + [H] (hydrogen atom) | 91.2 |
| C-H | CC#CC[C](Br)CN + [H] (hydrogen atom) | 98.5 |
| N-H | CC#CCC(Br)C[NH] + [H] (hydrogen atom) | 101.3 |
| C-C | [C]#CC + [CH2]C(Br)CN | 122.2 |
| C-C | [CH3] (methyl radical) + [C]#CCC(Br)CN | 125.6 |

## CC#CCC(CN)C(C)(C)C

| bond | radicals formed | bond dissociation enthalpy (kcal/mol) |
| --- | --- | --- |
| C-C | [CH2]C#CC + CC(C)(C)[CH]CN | 75.4 |
| C-C | CC#CC[CH]C(C)(C)C + [CH2]N | 79.5 |
| C-C | CC#CC[CH]CN + C[C](C)C (tert-butyl radical) | 82.7 |
| C-C | CC#CCC(CN)[C](C)C + [CH3] (methyl radical) | 84.3 |
| C-N | [CH2]C(CC#CC)C(C)(C)C + [NH2] (amino radical) | 84.6 |
| C-H | CC#C[CH]C(CN)C(C)(C)C + [H] (hydrogen atom) | 86.7 |
| C-H | [CH2]C#CCC(CN)C(C)(C)C + [H] (hydrogen atom) | 90.7 |
| C-H | CC#CCC([CH]N)C(C)(C)C + [H] (hydrogen atom) | 91.5 |
| C-H | CC#CC[C](CN)C(C)(C)C + [H] (hydrogen atom) | 96.7 |
| N-H | CC#CCC(C[NH])C(C)(C)C + [H] (hydrogen atom) | 98.9 |
| C-H | [CH2]C(C)(C)C(CN)CC#CC + [H] (hydrogen atom) | 101.7 |
| C-C | [C]#CC + [CH2]C(CN)C(C)(C)C | 123.4 |
| C-C | [CH3] (methyl radical) + [C]#CCC(CN)C(C)(C)C | 124.5 |